A distorted molecule: calculated forces (meV/Å, ±9) and positions (Å); atoms in the order of the SMILES, hydrogens last

## c1csc([C@@H]2N[C@H]2C2CC2)c1

Energy above the relaxed shape: 400 meV

| atom | Fx (meV/Å) | Fy (meV/Å) | Fz (meV/Å) | x (Å) | y (Å) | z (Å) |
| --- | --- | --- | --- | --- | --- | --- |
| C1 | -149 | 283 | -1389 | 0.142 | -2.536 | 2.809 |
| C2 | -870 | -1001 | 762 | -0.958 | -3.210 | 2.367 |
| S3 | 259 | 27 | 219 | -1.600 | -2.622 | 0.890 |
| C4 | 1749 | -851 | 1723 | -0.379 | -1.428 | 0.763 |
| C5 | -971 | 682 | -11 | -0.258 | -0.542 | -0.387 |
| N6 | 1459 | -532 | 423 | 1.020 | -0.059 | -0.868 |
| C7 | -1085 | 169 | -2168 | 0.185 | 0.873 | -0.132 |
| C8 | 340 | -523 | -901 | -0.382 | 2.002 | -0.950 |
| C9 | -1531 | 2313 | 742 | -0.384 | 1.850 | -2.474 |
| C10 | 2038 | -2862 | -179 | 0.531 | 2.836 | -1.784 |
| C11 | -1812 | -172 | -888 | 0.521 | -1.542 | 1.854 |
| H12 | 129 | 3 | 230 | 0.677 | -2.780 | 3.703 |
| H13 | 339 | 622 | -384 | -1.472 | -4.042 | 2.875 |
| H14 | 244 | 165 | 248 | -0.993 | -0.709 | -1.180 |
| H15 | -595 | 299 | -511 | 1.775 | -0.426 | -0.261 |
| H16 | 413 | 89 | 1625 | 0.463 | 1.145 | 0.834 |
| H17 | -468 | 42 | 320 | -1.214 | 2.529 | -0.540 |
| H18 | 788 | -1400 | -481 | 0.040 | 1.007 | -2.902 |
| H19 | 607 | -352 | 602 | -1.240 | 2.273 | -3.038 |
| H20 | -1061 | 379 | 91 | 1.602 | 2.507 | -1.787 |
| H21 | -549 | 2094 | -154 | 0.416 | 3.850 | -1.897 |
| H22 | 727 | 523 | 79 | 1.352 | -0.898 | 1.971 |